Electron affinities of radicals (calculated, gas phase, 298.15 K, from a machine-learned potential, ±2 kJ/mol)

| radical | anion | electron affinity (kJ/mol) |
| --- | --- | --- |
| CC(=O)[CH]NC(=O)OCC(F)(F)F | CC(=O)[CH-]NC(=O)OCC(F)(F)F | 195 |
| [CH2]C(=O)CNC(=O)OCC(F)(F)F | [CH2-]C(=O)CNC(=O)OCC(F)(F)F | 244 |
| CC(=O)C[N]C(=O)OCC(F)(F)F | CC(=O)C[N-]C(=O)OCC(F)(F)F | 338 |